Acidities, computed (gas phase, 298.15 K, ±1.8 kJ/mol)

**CC(=O)ON=CC=O**

{"ion_formed": "[CH2-]C(=O)ON=CC=O", "atom": "C", "deprotonation_enthalpy_kj_per_mol": 1483}

**CC(CN)CO**

{"ion_formed": "CC(CN)C[O-]", "atom": "O", "deprotonation_enthalpy_kj_per_mol": 1561}

**NC(=O)CC1CCC1**

{"ion_formed": "[NH-]C(=O)CC1CCC1", "atom": "N", "deprotonation_enthalpy_kj_per_mol": 1506}
{"ion_formed": "NC(=O)[CH-]C1CCC1", "atom": "C", "deprotonation_enthalpy_kj_per_mol": 1557}

**Oc1ccno1**

{"ion_formed": "[O-]c1ccno1", "atom": "O", "deprotonation_enthalpy_kj_per_mol": 1382}